Enthalpies of homolysis of O=C(CC1CC1)OC(=O)C[N+](=O)[O-], calculated (isolated molecules, 298.15 K, ±2 kJ/mol):

bond: radicals formed | enthalpy of homolysis (kJ/mol)
C-H: O=C(CC1[CH]C1)OC(=O)C[N+](=O)[O-] + hydrogen atom, [H] | 456.4
C-H: O=C(C[C]1CC1)OC(=O)C[N+](=O)[O-] + hydrogen atom, [H] | 450.9
C-H: O=C([CH][N+](=O)[O-])OC(=O)CC1CC1 + hydrogen atom, [H] | 404.5
C-C: [CH2]C(=O)OC(=O)C[N+](=O)[O-] + [CH]1CC1 | 398.4
C-O: O=[C]CC1CC1 + [O]C(=O)C[N+](=O)[O-] | 390.4
C-C: O=[C]OC(=O)C[N+](=O)[O-] + [CH2]C1CC1 | 376.2
C-O: [O]C(=O)CC1CC1 + O=[C]C[N+](=O)[O-] | 375.9
C-H: O=C([CH]C1CC1)OC(=O)C[N+](=O)[O-] + hydrogen atom, [H] | 372.5
C-C: O=[C]OC(=O)CC1CC1 + [CH2][N+](=O)[O-] | 352.0
C-N: [CH2]C(=O)OC(=O)CC1CC1 + O=[N+][O-] | 213.0